## Calculated heats of reaction (gas phase, 298.15 K, ±0.6 to 1.2 kcal/mol)

reaction: type; ΔH (kcal/mol)
CNc1n[nH]c2ncc(S(=O)(=O)Nc3ccccc3F)cc12 + ClCl ⇌ O=S(=O)(Nc1ccccc1F)c1cnc2[nH]nc(NCCl)c2c1 + Cl: chlorination of a saturated carbon; -30.9
CNc1nc(N)n[nH]1 + ClCl ⇌ Nc1n[nH]c(NCCl)n1 + Cl: chlorination of a saturated carbon; -31.2
CNc1nc(NN)n(C(C)(CN)CC(=O)O)n1 + ClCl ⇌ CC(CN)(CC(=O)O)n1nc(NCCl)nc1NN + Cl: chlorination of a saturated carbon; -35.0
CNc1ncc(Cl)nn1 + ClCl ⇌ ClCNc1ncc(Cl)nn1 + Cl: chlorination of a saturated carbon; -29.9
CNc1ncc(OC(F)(F)F)cc1OC + ClCl ⇌ CNc1ncc(OC(F)(F)F)c(Cl)c1OC + Cl: chlorination of the aromatic ring; -23.8
CNc1ncc(S(=O)(=O)NC(OC(=O)O)c2ocnc2Cl)o1 + CO ⇌ CNc1ncc(S(=O)(=O)NC(OC(=O)OC)c2ocnc2Cl)o1 + O: esterification with methanol; -6.6
CNc1ncc[nH]1 + ClCl ⇌ CNc1nc(Cl)c[nH]1 + Cl: chlorination of the aromatic ring; -28.1
CNc1ncccn1 + O[N+](=O)[O-] ⇌ CNc1ncc([N+](=O)[O-])cn1 + O: nitration of the aromatic ring with nitric acid; -29.4
CNc1nccn1C(=O)Oc1nc(NN)cn1C=NO + [H][H] ⇌ CNc1nccn1C(=O)Oc1nc(NN)cn1CNO: hydrogenation of the C=N bond; -16.9
CNc1nccnc1C(=O)O ⇌ CNc1cnccn1 + O=C=O: loss of carbon dioxide; 1.7
CNc1ncco1 + ClCl ⇌ CNc1nc(Cl)co1 + Cl: chlorination of the aromatic ring; -27.1
CNc1ncn(C=O)n1 + O ⇌ CNc1ncn(C(O)O)n1: hydration of the carbonyl group; -0.8